## Reaction thermochemistry (calculated, isolated molecules, 298.15 K, machine-learned potential, ±0.03 eV)

| reaction | reaction enthalpy (eV) | Gibbs energy of reaction (eV) |
| --- | --- | --- |
| CSCC(O)CO = CSCC(=O)CO + hydrogen ([H][H]) | 0.687 | 0.290 |
| CSCC(O)CO + methane (C) = CCSC + ethylene glycol (OCCO) | 0.393 | 0.271 |
| CSCCCO + methane (C) = ethanol (CCO) + CCSC | 0.181 | 0.055 |
| CSCCCO + chlorine (ClCl) = CSCC(Cl)CO + hydrogen chloride (Cl) | -1.360 | -1.341 |
| C[Si](C)(C)C(CO)Cc1ccc([N+](=O)[O-])cc1 + chlorine (ClCl) = C[Si](C)(C)C(Cc1ccc([N+](=O)[O-])cc1)C(O)Cl + hydrogen chloride (Cl) | -1.504 | -1.445 |
| C[Si](C)(C)C(CO)Cc1ccc([N+](=O)[O-])cc1 = C=C(Cc1ccc([N+](=O)[O-])cc1)[Si](C)(C)C + water (O) | 0.294 | -0.180 |
| C[Si](C)(C)CC(CO)B(O)O + methane (C) = ethanol (CCO) + C[Si](C)(C)CCB(O)O | 0.211 | 0.045 |
| C[Si](C)(C)CC(CO)B(O)O + chlorine (ClCl) = C[Si](C)(C)CC(Cl)(CO)B(O)O + hydrogen chloride (Cl) | -1.506 | -1.456 |
| Cc1ccc(C(CO)CO)cc1 + chlorine (ClCl) = OCC(CO)c1ccc(CCl)cc1 + hydrogen chloride (Cl) | -1.177 | -1.133 |
| Cc1ccc(C(CO)CO)cc1 + nitric acid (O[N+](=O)[O-]) = Cc1ccc(C(CO)CO)cc1[N+](=O)[O-] + water (O) | -1.249 | -1.146 |
| Cc1ccc(CC(CO)C(C)C)cc1 + chlorine (ClCl) = Cc1ccc(CC(CO)C(C)C)c(Cl)c1 + hydrogen chloride (Cl) | -1.336 | -1.335 |
| Cc1ccc(CC(CO)C(C)C)cc1 + methane (C) = isobutane (CC(C)C) + Cc1ccc(CCCO)cc1 | 0.094 | -0.030 |
| Cc1ccc(CC(CO)C2CCC2)cc1 + chlorine (ClCl) = Cc1ccc(CC(CO)C2CCC2)c(Cl)c1 + hydrogen chloride (Cl) | -1.348 | -1.311 |
| Cc1ccc(CC(CO)C2CCC2)cc1 + nitric acid (O[N+](=O)[O-]) = Cc1ccc(CC(CO)C2CCC2)c([N+](=O)[O-])c1 + water (O) | -1.301 | -1.202 |
| Cc1ccc(CC(CO)CCO)cc1 + chlorine (ClCl) = Cc1ccc(CC(Cl)(CO)CCO)cc1 + hydrogen chloride (Cl) | -1.430 | -1.367 |
| Cc1ccc(CC(CO)CCO)cc1 + methane (C) = CCC(CO)Cc1ccc(C)cc1 + methanol (CO) | 0.331 | 0.200 |